# Electron affinities of radicals, calculated (gas phase, 298.15 K, machine-learned potential, ±2 kJ/mol)

radical: anion | electron affinity (kJ/mol)
[CH2]C(=O)ON1CCN(C(C)(C)C)CC1: [CH2-]C(=O)ON1CCN(C(C)(C)C)CC1 | 173.7
CC(C)(OC(=O)c1nnns1)C(Sc1ccccc1)C([NH])=O: CC(C)(OC(=O)c1nnns1)C(Sc1ccccc1)C([NH-])=O | 343.2
CSC1C[CH]C(=O)C(C=O)C1: CSC1C[CH-]C(=O)C(C=O)C1 | 221.2
CSC1CCC(=O)[C](C=O)C1: CSC1CCC(=O)[C-](C=O)C1 | 274.3
N#C[CH]C(=O)OCC(F)(F)F: N#C[CH-]C(=O)OCC(F)(F)F | 310.3
O=C=C[S]: O=C=C[S-] | 180.3
C=C[CH]C(=O)C=CNC(C)=O: C=C[CH-]C(=O)C=CNC(C)=O | 234.6
C=CCC(=O)C=C[N]C(C)=O: C=CCC(=O)C=C[N-]C(C)=O | 308.4
[CH2]C(=O)NC=CC(=O)CC=C: C=CCC(=O)C=CNC([CH2-])=O | 225.7
[C]#Cc1cnc(C(F)(F)F)cn1: [C-]#Cc1cnc(C(F)(F)F)cn1 | 388.3
COc1oc(SC)cc1[S]: COc1oc(SC)cc1[S-] | 207.0
CCC1CN([NH])CCO1: CCC1CN([NH-])CCO1 | 29.6
NC[C]1C(=O)NC(=O)C1C=O: NC[C-]1C(=O)NC(=O)C1C=O | 238.4
NCC1C(=O)[N]C(=O)C1C=O: NCC1C(=O)[N-]C(=O)C1C=O | 428.5
NCC1[C](C=O)C(=O)NC1=O: NCC1C(=O)NC(=O)[C-]1C=O | 316.6